Enthalpies of isomers of C13H11NO (computed, isolated molecules, 298.15 K, from a machine-learned potential, ±3 kJ/mol)

{"isomer": "N#Cc1ccc([C@@H]2C=C[C@@H](O)C=C2)cc1", "delta_h_relative_to_the_lowest_isomer_listed_kj_per_mol": 0}
{"isomer": "Nc1ccc([C@H]2C=C2c2ccco2)cc1", "delta_h_relative_to_the_lowest_isomer_listed_kj_per_mol": 157}
{"isomer": "N#Cc1ccc([C@H]2C=C([C@@H]3CO3)C2)cc1", "delta_h_relative_to_the_lowest_isomer_listed_kj_per_mol": 162}